# Reaction energies (computed, gas phase, 298.15 K, machine-learned potential, ±0.5 kcal/mol)

| reaction | type | ΔH (kcal/mol) | ΔG (kcal/mol) |
| --- | --- | --- | --- |
| CS(=O)C=NCC(C)(C)O → C=C(C)CN=CS(C)=O + O (water) | reverse of the addition of water to the C=C bond | 15.2 | 3.3 |
| C=CC=NCCl + Cl (hydrogen chloride) → C=CC=NC + ClCl (chlorine) | reverse of the chlorination of a saturated carbon | 27.7 | 27.5 |
| C=CC=NC(Cl)C#N + Cl (hydrogen chloride) → C=CC=NCC#N + ClCl (chlorine) | reverse of the chlorination of a saturated carbon | 25.3 | 24.7 |
| CC(=O)CN=CC(C)O → C=CC=NCC(C)=O + O (water) | reverse of the addition of water to the C=C bond | 10.6 | -0.8 |
| ClCCC=NCCl → C=CC=NCCl + Cl (hydrogen chloride) | reverse of the addition of hydrogen chloride to the C=C bond | 11.1 | 0.8 |
| C=CCCNCC → C=CCC=NCC + [H][H] (hydrogen) | reverse of the hydrogenation of the C=N bond | 19.7 | 11.0 |